Molecules relaxed and distorted, computed positions (Å). Atoms in the order of the SMILES, hydrogens last

C=C/C=C(\CCO)C(=O)SC

1284 meV higher:
atom x y z
C1 -0.448 -3.350 1.102
C2 0.309 -2.389 0.895
C3 -0.311 -1.312 0.150
C4 0.280 -0.147 -0.188
C5 1.691 0.226 0.184
C6 1.813 0.900 1.551
O7 1.365 2.236 1.567
C8 -0.508 0.895 -0.891
O9 -0.268 2.082 -0.763
S10 -1.788 0.323 -1.965
C11 -2.457 1.919 -2.448
H12 -1.387 -3.646 0.922
H13 0.118 -4.305 1.769
H14 1.339 -2.276 1.208
H15 -1.348 -1.468 -0.128
H16 2.305 -0.674 0.187
H17 2.105 0.897 -0.570
H18 1.265 0.305 2.290
H19 2.865 0.910 1.844
H20 0.753 2.363 0.831
H21 -3.237 1.714 -3.176
H22 -2.872 2.432 -1.586
H23 -1.675 2.526 -2.894

Relaxed:
atom x y z
C1 -0.354 -3.509 1.214
C2 0.309 -2.389 0.895
C3 -0.311 -1.312 0.150
C4 0.280 -0.147 -0.188
C5 1.691 0.226 0.184
C6 1.813 0.900 1.551
O7 1.365 2.236 1.567
C8 -0.508 0.895 -0.891
O9 -0.268 2.082 -0.763
S10 -1.788 0.323 -1.965
C11 -2.457 1.919 -2.448
H12 -1.387 -3.646 0.922
H13 0.118 -4.305 1.769
H14 1.339 -2.276 1.208
H15 -1.348 -1.468 -0.128
H16 2.305 -0.674 0.187
H17 2.105 0.897 -0.570
H18 1.265 0.305 2.290
H19 2.865 0.910 1.844
H20 0.753 2.363 0.831
H21 -3.237 1.714 -3.176
H22 -2.872 2.432 -1.586
H23 -1.675 2.526 -2.894

C[Si](C)(C)/C=C\C=C/Cl

3297 meV higher:
atom x y z
C1 -1.338 0.886 1.274
Si2 -0.191 1.185 -0.152
C3 1.604 1.319 0.235
C4 -0.808 2.397 -1.448
C5 -0.333 -0.606 -1.201
C6 -0.026 -1.699 -0.780
C7 0.465 -2.054 0.424
C8 0.714 -3.318 0.983
Cl9 0.650 -4.733 0.019
H10 -0.979 0.175 1.958
H11 -2.359 0.749 1.098
H12 -1.394 1.990 1.784
H13 1.614 2.280 0.607
H14 2.061 0.661 1.017
H15 2.129 1.317 -0.777
H16 -0.766 3.323 -0.890
H17 -0.190 2.435 -2.186
H18 -1.826 1.998 -1.616
H19 -0.807 -0.485 -2.232
H20 -0.180 -2.702 -1.434
H21 0.663 -1.404 1.198
H22 1.332 -3.501 1.996

Relaxed:
atom x y z
C1 -1.273 0.973 1.315
Si2 -0.230 1.020 -0.236
C3 1.553 1.362 0.207
C4 -0.859 2.365 -1.367
C5 -0.378 -0.591 -1.182
C6 -0.051 -1.835 -0.777
C7 0.499 -2.154 0.526
C8 0.831 -3.376 0.961
Cl9 0.657 -4.811 0.021
H10 -0.929 0.214 2.018
H11 -2.313 0.751 1.075
H12 -1.244 1.937 1.825
H13 1.651 2.338 0.686
H14 1.955 0.614 0.892
H15 2.182 1.361 -0.685
H16 -0.804 3.343 -0.887
H17 -0.273 2.410 -2.286
H18 -1.899 2.188 -1.644
H19 -0.779 -0.523 -2.190
H20 -0.195 -2.677 -1.445
H21 0.664 -1.347 1.229
H22 1.238 -3.558 1.943

CO/C(CC(C)C)=N\C[S@](C)=O

1442 meV higher:
atom x y z
C1 2.557 -1.157 -0.914
O2 1.989 -0.253 -0.028
C3 0.789 -0.387 0.477
C4 -0.042 -1.443 0.067
C5 -0.850 -1.093 -1.220
C6 -1.621 -2.230 -1.691
C7 -1.758 0.096 -0.907
N8 0.480 0.286 1.470
C9 1.359 1.401 1.867
S10 0.721 2.950 1.181
C11 -0.872 2.991 1.887
O12 0.563 2.673 -0.253
H13 3.498 -0.777 -1.311
H14 2.756 -2.086 -0.452
H15 1.878 -1.374 -1.751
H16 0.514 -2.439 -0.208
H17 -0.686 -1.651 0.881
H18 -0.165 -0.766 -2.059
H19 -2.196 -1.991 -2.660
H20 -1.001 -3.109 -1.907
H21 -2.343 -2.646 -0.993
H22 -2.423 -0.041 -0.104
H23 -2.364 0.341 -1.902
H24 -1.175 1.076 -0.710
H25 2.398 1.389 1.605
H26 1.263 1.602 3.017
H27 -1.348 1.999 1.726
H28 -0.769 3.042 3.057
H29 -1.421 3.802 1.534

Relaxed:
atom x y z
C1 2.564 -1.172 -0.939
O2 2.047 -0.193 -0.046
C3 0.859 -0.406 0.568
C4 -0.054 -1.480 0.060
C5 -0.828 -1.079 -1.207
C6 -1.622 -2.280 -1.704
C7 -1.740 0.114 -0.949
N8 0.494 0.317 1.555
C9 1.345 1.407 1.937
S10 0.760 2.960 1.167
C11 -0.870 2.957 1.923
O12 0.548 2.680 -0.276
H13 3.500 -0.764 -1.303
H14 2.756 -2.112 -0.423
H15 1.896 -1.343 -1.780
H16 0.503 -2.399 -0.129
H17 -0.768 -1.683 0.858
H18 -0.113 -0.791 -1.983
H19 -2.174 -2.032 -2.610
H20 -0.972 -3.128 -1.924
H21 -2.343 -2.597 -0.949
H22 -2.436 -0.110 -0.137
H23 -2.324 0.338 -1.841
H24 -1.167 1.001 -0.683
H25 2.385 1.313 1.624
H26 1.292 1.575 3.013
H27 -1.360 2.015 1.692
H28 -0.766 3.093 2.998
H29 -1.409 3.795 1.489

C#CC[C@H](Cl)c1ccccc1

Relaxed:
atom x y z
C1 1.322 0.717 -2.883
C2 1.169 -0.298 -2.252
C3 1.000 -1.509 -1.454
C4 1.155 -1.208 0.039
Cl5 1.113 -2.778 0.919
C6 0.111 -0.272 0.572
C7 0.483 0.993 1.018
C8 -0.477 1.889 1.478
C9 -1.816 1.522 1.499
C10 -2.194 0.258 1.054
C11 -1.236 -0.633 0.592
H12 1.450 1.606 -3.449
H13 1.741 -2.252 -1.745
H14 0.014 -1.941 -1.632
H15 2.145 -0.800 0.224
H16 1.526 1.279 0.999
H17 -0.176 2.869 1.821
H18 -2.562 2.214 1.863
H19 -3.234 -0.034 1.072
H20 -1.531 -1.621 0.265

491 meV higher:
atom x y z
C1 1.322 0.736 -2.864
C2 1.158 -0.321 -2.218
C3 0.992 -1.493 -1.469
C4 1.186 -1.232 0.037
Cl5 1.116 -2.766 0.910
C6 0.089 -0.288 0.627
C7 0.472 0.993 1.011
C8 -0.523 1.911 1.454
C9 -1.825 1.533 1.497
C10 -2.179 0.282 1.027
C11 -1.241 -0.677 0.595
H12 1.455 1.592 -3.471
H13 1.766 -2.270 -1.759
H14 0.044 -1.944 -1.625
H15 2.163 -0.794 0.224
H16 1.539 1.254 0.969
H17 -0.189 2.862 1.844
H18 -2.537 2.194 1.850
H19 -3.225 -0.039 1.085
H20 -1.503 -1.630 0.266